**Computed bond lengths and angles (isolated molecules, atoms numbered as in the SMILES, hydrogens last)**

C#CC[C@H]1C(=O)OC[C@@H]1c1ccc(C)cc1:

bond	length (Å)
C1#C2	1.205
C2-C3	1.462
C3-C4	1.525
C4-C5	1.519
C5=O6	1.195
C5-O7	1.355
O7-C8	1.438
C8-C9	1.529
C9-C10	1.502
C10:C11	1.396
C11:C12	1.389
C12:C13	1.395
C13-C14	1.502
C13:C15	1.393
C15:C16	1.391
C9-C4	1.527
C16:C10	1.393
C1-H17	1.062
C3-H18	1.090
C3-H19	1.091
C4-H20	1.095
C8-H21	1.091
C8-H22	1.086
C9-H23	1.092
C11-H24	1.083
C12-H25	1.083
C14-H26	1.088
C14-H27	1.088
C14-H28	1.091
C15-H29	1.082
C16-H30	1.083

angle	value (degrees)
C1-C2-C3	178.2
C2-C3-C4	112.5
C3-C4-C5	112.9
C3-C4-C9	116.5
C5-C4-C9	102.8
C4-C5-O6	127.7
C4-C5-O7	109.4
O6-C5-O7	122.8
C5-O7-C8	110.2
O7-C8-C9	105.7
C8-C9-C10	115.4
C8-C9-C4	100.9
C10-C9-C4	115.4
C9-C10-C11	121.7

C#CC[C@H]1C(=O)OC[C@H]1c1ccc(OC)cc1:

bond	length (Å)
C1#C2	1.206
C2-C3	1.461
C3-C4	1.522
C4-C5	1.517
C5=O6	1.196
C5-O7	1.355
O7-C8	1.441
C8-C9	1.529
C9-C10	1.509
C10:C11	1.399
C11:C12	1.383
C12:C13	1.396
C13-O14	1.358
O14-C15	1.415
C13:C16	1.391
C16:C17	1.395
C9-C4	1.539
C17:C10	1.391
C1-H18	1.062
C3-H19	1.091
C3-H20	1.090
C4-H21	1.095
C8-H22	1.086
C8-H23	1.090
C9-H24	1.089
C11-H25	1.082
C12-H26	1.080
C15-H27	1.085
C15-H28	1.091
C15-H29	1.091
C16-H30	1.079
C17-H31	1.082

angle	value (degrees)
C1-C2-C3	178.2
C2-C3-C4	111.5
C3-C4-C5	112.5
C3-C4-C9	118.1
C5-C4-C9	102.4
C4-C5-O6	128.1
C4-C5-O7	109.1
O6-C5-O7	122.7
C5-O7-C8	109.9
O7-C8-C9	106.0
C8-C9-C10	113.7
C8-C9-C4	99.6
C10-C9-C4	113.1
C9-C10-C11	119.6

C#CC[C@H]1C(=O)OC[C@@H]1c1ccc(OC)cc1:

bond	length (Å)
C1#C2	1.205
C2-C3	1.462
C3-C4	1.525
C4-C5	1.519
C5=O6	1.195
C5-O7	1.355
O7-C8	1.438
C8-C9	1.528
C9-C10	1.501
C10:C11	1.401
C11:C12	1.382
C12:C13	1.397
C13-O14	1.358
O14-C15	1.415
C13:C16	1.390
C16:C17	1.396
C9-C4	1.527
C17:C10	1.388
C1-H18	1.062
C3-H19	1.091
C3-H20	1.090
C4-H21	1.095
C8-H22	1.086
C8-H23	1.091
C9-H24	1.092
C11-H25	1.083
C12-H26	1.080
C15-H27	1.091
C15-H28	1.085
C15-H29	1.091
C16-H30	1.079
C17-H31	1.083

angle	value (degrees)
C1-C2-C3	178.4
C2-C3-C4	112.7
C3-C4-C5	113.0
C3-C4-C9	116.7
C5-C4-C9	102.7
C4-C5-O6	127.8
C4-C5-O7	109.4
O6-C5-O7	122.8
C5-O7-C8	110.1
O7-C8-C9	105.6
C8-C9-C10	115.5
C8-C9-C4	100.8
C10-C9-C4	115.7
C9-C10-C11	121.8